Conformers of NC(=O)[C@@H]1CC[C@H]2NCCC[C@H]21 (calculated, isolated molecules, atoms numbered as in the SMILES, hydrogens last, ±0.1 kcal/mol)

conformer: shape | relative energy (kcal/mol)
1: H13-N1-C2-O3 -6°; N1-C2-C4-C5 -144°; C6 on C7 equatorial; C4 on C12 axial | 0.00
2: H13-N1-C2-O3 4°; N1-C2-C4-C5 -147°; C6 on C7 axial; C4 on C12 equatorial | 1.02
3: H13-N1-C2-O3 -8°; N1-C2-C4-C5 -90°; C6 on C7 axial; C4 on C12 equatorial | 1.15
4: H13-N1-C2-O3 -170°; N1-C2-C4-C5 33°; C6 on C7 equatorial; C4 on C12 axial | 1.43